Isomers of C9H9NO4 (computed, isolated molecules, 298.15 K, machine-learned potential, ±3 kJ/mol)

isomer: ΔH relative to the lowest isomer listed (kJ/mol)
NC(=O)c1cccc(C(=O)OCO)c1: 0
CC(=O)Oc1c(O)cccc1C(N)=O: 11
COC(=O)c1ccc(OC(C)=O)nc1: 56